## Vibrations, computed (isolated molecules, harmonic)

### C=CO[C@H](/C=C\CO)CC(=O)O, C8H12O4

Frequencies (harmonic, cm-1): 33, 47, 64, 90, 112, 123, 165, 185, 227, 264, 268, 316, 372, 404, 446, 530, 544, 605, 638, 657, 677, 709, 758, 844, 890, 896, 959, 976, 989, 1003, 1011, 1046, 1072, 1110, 1148, 1172, 1209, 1233, 1240, 1257, 1290, 1296, 1348, 1354, 1364, 1419, 1429, 1450, 1464, 1474, 1514, 1680, 1723, 1812, 3025, 3062, 3068, 3079, 3121, 3149, 3173, 3182, 3207, 3277, 3768, 3855
Zero-point energy: 122.8 kcal/mol
Entropy at 298.15 K (vibrations below 60 cm^-1 counted as 60): 479.9 J/(mol K)
Rotational constants (GHz): 0.990, 0.721, 0.467

### C=C/C=C(\SC)C(=O)P(C)C, C8H13OPS

Frequencies (harmonic, cm-1): 31, 67, 90, 107, 122, 138, 154, 162, 176, 178, 199, 222, 234, 260, 307, 361, 402, 439, 501, 635, 672, 685, 695, 729, 737, 832, 846, 890, 920, 933, 947, 972, 979, 983, 1000, 1032, 1128, 1213, 1307, 1314, 1315, 1330, 1356, 1449, 1462, 1464, 1475, 1476, 1481, 1487, 1600, 1658, 1688, 3036, 3040, 3048, 3121, 3130, 3143, 3144, 3146, 3149, 3152, 3152, 3185, 3246
Zero-point energy: 119.4 kcal/mol
Entropy at 298.15 K (vibrations below 60 cm^-1 counted as 60): 504.5 J/(mol K)
Rotational constants (GHz): 1.176, 0.536, 0.453